Isomers, calculated (gas phase, 298.15 K):

**C13H22O2 (±1 kJ/mol)**

isomer                                   enthalpy above the lowest of these (kJ/mol)
CC[C@@H]1C[C@@H](OC(C)=O)CC[C@H]1C1CC1   7.0
CC[C@@H]1C[C@@H](OC(C)=O)CC[C@@H]1C1CC1  6.0
CC[C@@H]1C[C@H](OC(C)=O)CC[C@@H]1C1CC1   4.5
CC[C@@H]1C[C@H](OC(C)=O)CC[C@H]1C1CC1    0.0

**C9H11FO2 (±0.9 kJ/mol)**

isomer                  enthalpy above the lowest of these (kJ/mol)
CC(=O)O/C=C/C=C\C=C/CF  13.4
CC(=O)O/C=C/C=C/C=C\CF  6.9
CC(=O)O/C=C/C=C\C=C\CF  5.7
CC(=O)O/C=C/C=C/C=C/CF  0.0

**C5H8O4 (±1.7 kJ/mol)**

isomer           enthalpy above the lowest of these (kJ/mol)
COC(=O)CCOC=O    71.5
CC(=O)OCCOC=O    59.0
O=COCCCC(=O)O    24.8
CC(=O)OCCC(=O)O  0.0

**C9H16F2O2 (±2 kJ/mol)**

isomer                         enthalpy above the lowest of these (kJ/mol)
COC(CC(F)F)(OC)C1CCC1          159.3
CC(C)(C)[C@@H](O)CC(=O)CC(F)F  0.0

**C12H11F3O2S (±1.2 kJ/mol)**

isomer                                   enthalpy above the lowest of these (kJ/mol)
CS[C@@H](O)/C=C\C(=O)c1ccc(C(F)(F)F)cc1  9.4
CS[C@@H](O)/C=C/C(=O)c1ccc(C(F)(F)F)cc1  0.0

**C8H13F3 (±0.9 kJ/mol)**

isomer                       enthalpy above the lowest of these (kJ/mol)
FC(F)[C@@H]1CCCC[C@@H](F)C1  1.1
FC(F)[C@@H]1CCCC[C@H](F)C1   0.0